Computed conformers (gas phase, atoms numbered as in the SMILES, hydrogens last, machine-learned potential, ±0.4 kJ/mol)

**CC(=O)O[C@@H](Cc1ccc([N+](=O)[O-])cc1)C(=O)O**

| conformer | shape | ΔE (kJ/mol) |
| --- | --- | --- |
| 1 | C1-C2-O4-C5 172°; C2-O4-C5-C6 167°; O4-C5-C6-C7 66°; C5-C6-C7-C8 -80°; C9-C10-N11-O12 -180° | 0.0 |
| 2 | C1-C2-O4-C5 179°; C2-O4-C5-C6 170°; O4-C5-C6-C7 -63°; C5-C6-C7-C8 94°; C9-C10-N11-O12 179° | 1.9 |
| 3 | C1-C2-O4-C5 179°; C2-O4-C5-C6 170°; O4-C5-C6-C7 -65°; C5-C6-C7-C8 90°; C9-C10-N11-O12 0° | 1.9 |
| 4 | C1-C2-O4-C5 177°; C2-O4-C5-C6 179°; O4-C5-C6-C7 179°; C5-C6-C7-C8 -100°; C9-C10-N11-O12 -1° | 2.9 |

**COCC(=C=O)C1CCC1**

| conformer | shape | ΔE (kJ/mol) |
| --- | --- | --- |
| 1 | C1-O2-C3-C4 -71°; O2-C3-C4-C5 114°; C3-C4-C7-C8 75° | 0.0 |
| 2 | C1-O2-C3-C4 -70°; O2-C3-C4-C5 115°; C3-C4-C7-C8 -177° | 0.0 |
| 3 | C1-O2-C3-C4 -68°; O2-C3-C4-C5 115°; C3-C4-C7-C8 -44° | 0.3 |
| 4 | C1-O2-C3-C4 177°; O2-C3-C4-C5 112°; C3-C4-C7-C8 -70° | 4.0 |

**O=S(=O)(c1ccc2c(c1)CNCC2)C1CNC1**

| conformer | shape | ΔE (kJ/mol) |
| --- | --- | --- |
| 1 | O1-S2-C4-C5 162°; O1-S2-C14-C15 -55° | 0.0 |
| 2 | O1-S2-C4-C5 -160°; O1-S2-C14-C15 55° | 1.2 |
| 3 | O1-S2-C4-C5 26°; O1-S2-C14-C15 58° | 1.6 |
| 4 | O1-S2-C4-C5 24°; O1-S2-C14-C15 -62° | 4.3 |
| 5 | O1-S2-C4-C5 -156°; O1-S2-C14-C15 -65° | 7.4 |

**O=C(O)C(Cc1ccccc1)C(=O)O**

| conformer | shape | ΔE (kJ/mol) |
| --- | --- | --- |
| 1 | O1-C2-O3-H15 -179°; O1-C2-C4-C5 58°; C2-C4-C5-C6 70°; C4-C5-C6-C7 97°; C2-C4-C12-O13 -7°; hydrogen bond O3-H···O13 1.73 Å | 0.0 |
| 2 | O1-C2-O3-H15 177°; O1-C2-C4-C5 89°; C2-C4-C5-C6 -178°; C4-C5-C6-C7 78°; C2-C4-C12-O13 -45°; hydrogen bond O3-H···O13 1.83 Å | 3.3 |
| 3 | O1-C2-O3-H15 3°; O1-C2-C4-C5 25°; C2-C4-C5-C6 71°; C4-C5-C6-C7 82°; C2-C4-C12-O13 11° | 3.8 |
| 4 | O1-C2-O3-H15 -2°; O1-C2-C4-C5 -23°; C2-C4-C5-C6 -71°; C4-C5-C6-C7 96°; C2-C4-C12-O13 164° | 5.2 |
| 5 | O1-C2-O3-H15 3°; O1-C2-C4-C5 138°; C2-C4-C5-C6 -62°; C4-C5-C6-C7 -75°; C2-C4-C12-O13 -8° | 8.2 |

**COC[C@@H](Cl)C1CC1**

| conformer | shape | ΔE (kJ/mol) |
| --- | --- | --- |
| 1 | C1-O2-C3-C4 180°; O2-C3-C4-Cl5 173°; C3-C4-C6-C7 90° | 0.0 |
| 2 | C1-O2-C3-C4 179°; O2-C3-C4-Cl5 174°; C3-C4-C6-C7 -157° | 0.7 |
| 3 | C1-O2-C3-C4 -177°; O2-C3-C4-Cl5 68°; C3-C4-C6-C7 87° | 1.7 |
| 4 | C1-O2-C3-C4 -79°; O2-C3-C4-Cl5 178°; C3-C4-C6-C7 93° | 3.8 |
| 5 | C1-O2-C3-C4 -175°; O2-C3-C4-Cl5 67°; C3-C4-C6-C7 -154° | 4.9 |

**CC(=O)N[C@@H]1CNC[C@@]1(C#N)NC(=O)[C@]12CCOCC[C@H]1CCS2**

| conformer | shape | ΔE (kJ/mol) |
| --- | --- | --- |
| 1 | C1-C2-N4-C5 -180°; C2-N4-C5-C6 -162°; C8-C9-N12-C13 -70°; C9-N12-C13-O14 10°; N12-C13-C15-C16 -161°; hydrogen bond N12-H···O3 2.05 Å | 0.0 |
| 2 | C1-C2-N4-C5 -172°; C2-N4-C5-C6 -171°; C8-C9-N12-C13 -68°; C9-N12-C13-O14 13°; N12-C13-C15-C16 -123°; hydrogen bond N12-H···O3 2.21 Å | 3.3 |
| 3 | C1-C2-N4-C5 -170°; C2-N4-C5-C6 -172°; C8-C9-N12-C13 -67°; C9-N12-C13-O14 14°; N12-C13-C15-C16 -136°; hydrogen bond N12-H···O3 2.25 Å | 4.6 |
| 4 | C1-C2-N4-C5 -177°; C2-N4-C5-C6 -160°; C8-C9-N12-C13 -73°; C9-N12-C13-O14 16°; N12-C13-C15-C16 -55°; hydrogen bond N12-H···O3 1.98 Å | 6.6 |
| 5 | C1-C2-N4-C5 -174°; C2-N4-C5-C6 -175°; C8-C9-N12-C13 70°; C9-N12-C13-O14 -15°; N12-C13-C15-C16 20° | 24.6 |